# Computed tautomeric equilibria (gas phase, 298.15 K, ±0.5 kcal/mol)

tautomer A,tautomer B,ΔH (A to B) (kcal/mol),ΔG (A to B) (kcal/mol),B at equilibrium (%)
C=Cc1cc(OC(C)=O)ccn1,C=Cc1cc(OC(=C)O)ccn1,25.0,25.7,<1
C=Cc1cc(S)ccn1,C=CC1=NC=CC(=S)C1,22.5,22.4,<1
C=Cc1cc(S)ccn1,C=Cc1cc(=S)cc[nH]1,6.3,6.5,<1
C=Cc1ccnc(C(N)=O)c1,C=Cc1ccnc(C(=N)O)c1,11.6,12.2,<1
C=Cc1ccnc(CC)c1,C=CC1=CC(=CC)NC=C1,19.6,19.3,<1
C=Cc1ccnc(NC(C)=O)c1,C=Cc1ccnc(NC(=C)O)c1,21.4,22.4,<1
C=Cc1ccnc(NC(C)=O)c1,C=Cc1cc[nH]c(=NC(C)=O)c1,7.7,8.4,<1
C=Cc1ccnc(NC(C)=O)c1,C=Cc1cc[nH]c(=NC(=C)O)c1,33.8,34.9,<1
C=Cc1ccnc(NC(C)=O)c1,C=Cc1ccnc(N=C(C)O)c1,6.1,7.1,<1
C=Cc1ccnc(OC(C)=O)c1,C=Cc1ccnc(OC(=C)O)c1,20.3,21.4,<1
C=Cc1ccnc(S)c1,C=Cc1cc[nH]c(=S)c1,0.6,1.1,15
CC(=O)Nc1cc(-c2ccccc2)ccn1,C=C(O)Nc1cc(-c2ccccc2)ccn1,21.5,22.3,<1
CC(=O)Nc1cc(-c2ccccc2)ccn1,C=C(O)N=c1cc(-c2ccccc2)cc[nH]1,34.7,35.5,<1
CC(=O)Nc1cc(-c2ccccc2)ccn1,CC(O)=Nc1cc(-c2ccccc2)ccn1,6.1,7.0,<1
CC(=O)Nc1cc(-c2ccccc2)ccn1,CC(=O)N=c1cc(-c2ccccc2)cc[nH]1,8.2,8.7,<1